# Bonds broken and formed, computed (gas phase, 298.15 K, bond dissociation enthalpies in kJ/mol, ±2 kJ/mol)

C#Cc1cc(C(C)C)ccn1 + OO (hydrogen peroxide) → C#Cc1cc(O)ccn1 + CC(C)O (2-propanol)
Broken: C-C in C#Cc1cc(C(C)C)ccn1 424.3, O-O in OO (hydrogen peroxide) 209.5
Formed: C-O in C#Cc1cc(O)ccn1 471.5, C-O in CC(C)O (2-propanol) 398.9
ΔH = 633.8 - 870.4 = -236.6 kJ/mol

CN=CC1CCC1 + C (methane) → CN=C(C)C1CCC1 + [H][H] (hydrogen)
Broken: C-H in CN=CC1CCC1 403.3, C-H in C (methane) 438.0
Formed: C-C in CN=C(C)C1CCC1 363.6, H-H in [H][H] (hydrogen) 435.4
ΔH = 841.3 - 799.0 = 42.3 kJ/mol

C=CCOC=CNC(C)=O + O (water) → CC(=O)NO + C=CCOC=C
Broken: N-C in C=CCOC=CNC(C)=O 461.0, O-H in O (water) 496.4
Formed: N-O in CC(=O)NO 294.1, C-H in C=CCOC=C 472.4
ΔH = 957.4 - 766.5 = 190.9 kJ/mol